Bond lengths and angles of O=S(=O)(Nc1ccco1)c1cncnn1, calculated (isolated molecules, atoms numbered as in the SMILES, hydrogens last):

| bond | length (Å) |
| --- | --- |
| O1=S2 | 1.419 |
| S2=O3 | 1.422 |
| S2-N4 | 1.641 |
| N4-C5 | 1.395 |
| C5:C6 | 1.353 |
| C6:C7 | 1.431 |
| C7:C8 | 1.355 |
| C8:O9 | 1.361 |
| S2-C10 | 1.780 |
| C10:C11 | 1.393 |
| C11:N12 | 1.324 |
| N12:C13 | 1.337 |
| C13:N14 | 1.333 |
| N14:N15 | 1.328 |
| O9:C5 | 1.365 |
| N15:C10 | 1.323 |

| angle | value (degrees) |
| --- | --- |
| O1-S2-O3 | 122.9 |
| O1-S2-N4 | 106.0 |
| O1-S2-C10 | 108.2 |
| O3-S2-N4 | 108.2 |
| O3-S2-C10 | 105.6 |
| N4-S2-C10 | 104.6 |
| S2-N4-C5 | 119.5 |
| N4-C5-C6 | 131.7 |
| N4-C5-O9 | 117.2 |
| C6-C5-O9 | 111.1 |
| C5-C6-C7 | 105.8 |
| C6-C7-C8 | 106.3 |
| C7-C8-O9 | 110.8 |
| C8-O9-C5 | 106.1 |